Effects of one substituent (computed, gas phase, 298.15 K, ±2 kJ/mol):

**Bond dissociation enthalpy**

substituent: molecule; product; bond dissociation enthalpy (kJ/mol)
nitroamino: COC(=O)CCN[N+](=O)[O-]; [CH2]C(=O)OC + [CH2]N[N+](=O)[O-]; 347
bromo: COC(=O)CCBr; [CH2]C(=O)OC + [CH2]Br; 358
H: CCC(=O)OC; [CH3] + [CH2]C(=O)OC; 362
dimethylphosphoryl: COC(=O)CCP(C)(C)=O; [CH2]C(=O)OC + [CH2]P(C)(C)=O; 363
fluoromethyl: COC(=O)CCCF; [CH2]C(=O)OC + [CH2]CF; 367

4-methylphenyl: Cc1ccc(CC(CC=O)N(C)C)cc1; Cc1ccc(C[C](CC=O)N(C)C)cc1 + [H]; 378
nitro: CN(C)C(CC=O)C[N+](=O)[O-]; CN(C)[C](CC=O)C[N+](=O)[O-] + [H]; 380
H: CC(CC=O)N(C)C; C[C](CC=O)N(C)C + [H]; 382
acetamido: CC(=O)NCC(CC=O)N(C)C; CC(=O)NC[C](CC=O)N(C)C + [H]; 386
cyano: CN(C)C(CC#N)CC=O; CN(C)[C](CC#N)CC=O + [H]; 389

**Deprotonation enthalpy**

substituent: molecule; product; deprotonation enthalpy (kJ/mol)
nitro: CP(C)(=O)CC(=O)C[N+](=O)[O-]; CP(C)(=O)CC(=O)[CH-][N+](=O)[O-]; 1350
trifluoromethyl: CP(C)(=O)CC(=O)CC(F)(F)F; CP(C)(=O)CC(=O)[CH-]C(F)(F)F; 1414
acetamido: CC(=O)NCC(=O)CP(C)(C)=O; CC(=O)N[CH-]C(=O)CP(C)(C)=O; 1439
benzyl: CP(C)(=O)CC(=O)CCc1ccccc1; CP(C)(=O)CC(=O)[CH-]Cc1ccccc1; 1463
aminomethyl: CP(C)(=O)CC(=O)CCN; CP(C)(=O)CC(=O)[CH-]CN; 1464